Molecules relaxed and distorted: calculated positions (Å); atoms in the order of the SMILES, hydrogens last

CC(=O)CCC(=O)/N=C/C(N)=O

8.326 eV higher:
atom x y z
C1 -3.202 -1.394 0.438
C2 -1.849 -0.952 0.315
O3 -1.396 -0.692 -0.670
C4 -0.850 -1.180 1.606
C5 0.358 -0.778 1.074
C6 0.342 0.589 0.750
O7 -0.249 1.656 1.466
N8 1.557 1.033 -0.216
C9 1.050 1.402 -1.184
C10 2.289 1.609 -2.277
N11 3.580 1.678 -1.975
O12 1.835 1.873 -3.390
H13 -3.873 -1.400 -0.326
H14 -3.650 -0.595 1.299
H15 -3.532 -2.364 0.910
H16 -0.918 -2.261 1.905
H17 -1.445 -0.551 2.396
H18 0.937 -1.354 0.442
H19 0.864 -0.896 2.167
H20 0.316 1.300 -1.607
H21 4.296 1.981 -2.563
H22 3.592 1.458 -1.029

Relaxed:
atom x y z
C1 -3.327 -1.343 0.537
C2 -1.870 -1.021 0.357
O3 -1.423 -0.624 -0.698
C4 -0.973 -1.191 1.565
C5 0.454 -0.791 1.246
C6 0.508 0.665 0.848
O7 -0.186 1.517 1.347
N8 1.520 0.974 -0.085
C9 1.177 1.296 -1.264
C10 2.214 1.675 -2.283
N11 3.488 1.598 -1.847
O12 1.875 2.015 -3.401
H13 -3.838 -1.298 -0.419
H14 -3.766 -0.617 1.222
H15 -3.450 -2.328 0.986
H16 -1.028 -2.228 1.900
H17 -1.376 -0.576 2.373
H18 0.865 -1.400 0.444
H19 1.094 -0.916 2.122
H20 0.147 1.318 -1.612
H21 4.227 1.901 -2.452
H22 3.667 1.373 -0.886

C=CCc1cc(C#CC)n[nH]1

1.607 eV higher:
atom x y z
C1 2.255 -3.564 -1.271
C2 2.272 -2.240 -1.125
C3 1.263 -1.318 -1.742
C4 0.444 -0.615 -0.705
C5 -0.021 0.676 -0.605
C6 -0.762 0.706 0.600
C7 -1.450 1.818 1.162
C8 -2.022 2.785 1.606
C9 -2.736 3.940 1.830
N10 -0.753 -0.483 1.208
N11 -0.019 -1.258 0.393
H12 1.505 -4.050 -1.880
H13 2.995 -4.191 -0.796
H14 3.032 -1.777 -0.505
H15 0.613 -1.886 -2.410
H16 1.762 -0.558 -2.345
H17 0.140 1.485 -1.294
H18 -2.280 4.866 1.782
H19 -3.770 3.928 1.880
H20 -2.650 3.949 3.242
H21 0.161 -2.211 0.652

Relaxed:
atom x y z
C1 2.255 -3.564 -1.271
C2 2.272 -2.240 -1.125
C3 1.263 -1.318 -1.742
C4 0.444 -0.615 -0.705
C5 -0.021 0.676 -0.605
C6 -0.762 0.706 0.600
C7 -1.450 1.818 1.162
C8 -2.022 2.785 1.606
C9 -2.717 3.943 2.156
N10 -0.753 -0.483 1.208
N11 -0.019 -1.258 0.393
H12 1.505 -4.050 -1.880
H13 2.995 -4.191 -0.796
H14 3.032 -1.777 -0.505
H15 0.613 -1.886 -2.410
H16 1.762 -0.558 -2.345
H17 0.140 1.485 -1.294
H18 -2.280 4.866 1.782
H19 -3.770 3.928 1.880
H20 -2.650 3.949 3.242
H21 0.161 -2.211 0.652

C=C(C)/C=C\C=N\OC(F)(F)F

Relaxed:
atom x y z
C1 -1.838 -0.891 3.063
C2 -1.195 -0.438 1.974
C3 -1.125 1.036 1.698
C4 -0.581 -1.428 1.092
C5 0.124 -1.291 -0.051
C6 0.481 -0.076 -0.751
N7 1.149 -0.201 -1.838
O8 1.393 1.093 -2.368
C9 2.110 0.969 -3.517
F10 3.288 0.394 -3.320
F11 2.305 2.197 -3.965
F12 1.468 0.272 -4.444
H13 -2.313 -0.210 3.756
H14 -1.899 -1.948 3.281
H15 -0.093 1.387 1.680
H16 -1.653 1.585 2.475
H17 -1.582 1.283 0.741
H18 -0.726 -2.449 1.425
H19 0.478 -2.193 -0.534
H20 0.208 0.908 -0.396

0.273 eV higher:
atom x y z
C1 -1.838 -0.891 3.063
C2 -1.195 -0.438 1.974
C3 -1.125 1.036 1.698
C4 -0.581 -1.428 1.092
C5 0.124 -1.291 -0.051
C6 0.481 -0.076 -0.751
N7 1.149 -0.201 -1.838
O8 1.393 1.093 -2.368
C9 2.110 0.969 -3.517
F10 3.288 0.394 -3.320
F11 2.305 2.197 -3.965
F12 1.404 0.202 -4.537
H13 -2.313 -0.210 3.756
H14 -1.899 -1.948 3.281
H15 -0.093 1.387 1.680
H16 -1.653 1.585 2.475
H17 -1.582 1.283 0.741
H18 -0.726 -2.449 1.425
H19 0.478 -2.193 -0.534
H20 0.208 0.908 -0.396

CC(=O)NCOC(=O)/C=C\C(C)(C)C

0.546 eV higher:
atom x y z
C1 -2.017 4.122 -1.550
C2 -0.940 4.123 -0.551
O3 -0.065 4.893 -0.480
N4 -0.992 3.064 0.344
C5 0.038 2.804 1.299
O6 1.047 1.882 0.782
C7 0.579 0.618 0.620
O8 -0.538 0.334 0.883
C9 1.700 -0.257 0.137
C10 1.667 -1.585 -0.099
C11 0.583 -2.608 0.050
C12 1.209 -3.958 -0.388
C13 -0.569 -2.274 -0.922
C14 0.090 -2.732 1.437
H15 -2.496 5.159 -1.575
H16 -1.627 3.995 -2.541
H17 -2.855 3.385 -1.358
H18 -1.668 2.306 0.203
H19 -0.358 2.387 2.176
H20 0.576 3.749 1.431
H21 2.623 0.282 -0.035
H22 2.644 -1.938 -0.438
H23 0.404 -4.742 -0.306
H24 2.015 -4.237 0.268
H25 1.556 -3.891 -1.435
H26 -1.016 -1.374 -0.660
H27 -1.326 -3.061 -0.865
H28 -0.247 -2.231 -1.926
H29 -0.358 -1.815 1.779
H30 0.948 -2.964 2.097
H31 -0.656 -3.486 1.493

Relaxed:
atom x y z
C1 -2.057 4.158 -1.546
C2 -0.939 4.105 -0.536
O3 -0.062 4.943 -0.492
N4 -0.990 3.048 0.335
C5 0.053 2.802 1.266
O6 1.043 1.884 0.766
C7 0.602 0.617 0.630
O8 -0.541 0.299 0.880
C9 1.698 -0.241 0.149
C10 1.680 -1.561 -0.095
C11 0.591 -2.607 0.023
C12 1.195 -3.951 -0.389
C13 -0.573 -2.288 -0.921
C14 0.093 -2.723 1.467
H15 -2.490 5.154 -1.531
H16 -1.632 3.993 -2.535
H17 -2.833 3.418 -1.363
H18 -1.676 2.326 0.207
H19 -0.356 2.392 2.185
H20 0.592 3.726 1.436
H21 2.622 0.295 -0.018
H22 2.632 -1.954 -0.445
H23 0.444 -4.738 -0.325
H24 2.027 -4.224 0.263
H25 1.563 -3.918 -1.415
H26 -1.054 -1.354 -0.649
H27 -1.312 -3.089 -0.867
H28 -0.224 -2.220 -1.952
H29 -0.370 -1.798 1.801
H30 0.917 -2.968 2.138
H31 -0.644 -3.523 1.531